Computed bond dissociation enthalpy by substituent (isolated molecules, 298.15 K, from a machine-learned potential, ±3 kJ/mol):

| substituent | molecule | product | bond dissociation enthalpy (kJ/mol) |
| --- | --- | --- | --- |
| tert-butyl | CC(=O)c1ccc2cccc(C(C)(C)C)c2c1 | CC(=O)c1c[c]c2cccc(C(C)(C)C)c2c1 + [H] | 471.7 |
| isopropyl | CC(=O)c1ccc2cccc(C(C)C)c2c1 | CC(=O)c1c[c]c2cccc(C(C)C)c2c1 + [H] | 472.2 |
| aminomethyl | CC(=O)c1ccc2cccc(CN)c2c1 | CC(=O)c1c[c]c2cccc(CN)c2c1 + [H] | 472.2 |
| ethyl | CCc1cccc2ccc(C(C)=O)cc12 | CCc1cccc2[c]cc(C(C)=O)cc12 + [H] | 472.3 |
| acetyl | CC(=O)c1ccc2cccc(C(C)=O)c2c1 | CC(=O)c1c[c]c2cccc(C(C)=O)c2c1 + [H] | 472.4 |
| dimethylamino | CC(=O)c1ccc2cccc(N(C)C)c2c1 | CC(=O)c1c[c]c2cccc(N(C)C)c2c1 + [H] | 472.5 |
| vinyl | C=Cc1cccc2ccc(C(C)=O)cc12 | C=Cc1cccc2[c]cc(C(C)=O)cc12 + [H] | 472.6 |
| methylthio | CSc1cccc2ccc(C(C)=O)cc12 | CSc1cccc2[c]cc(C(C)=O)cc12 + [H] | 472.6 |
| amino | CC(=O)c1ccc2cccc(N)c2c1 | CC(=O)c1c[c]c2cccc(N)c2c1 + [H] | 472.7 |
| methoxycarbonyl | COC(=O)c1cccc2ccc(C(C)=O)cc12 | COC(=O)c1cccc2[c]cc(C(C)=O)cc12 + [H] | 472.7 |
| carbamoyl | CC(=O)c1ccc2cccc(C(N)=O)c2c1 | CC(=O)c1c[c]c2cccc(C(N)=O)c2c1 + [H] | 472.8 |
| H | CC(=O)c1ccc2ccccc2c1 | CC(=O)c1c[c]c2ccccc2c1 + [H] | 472.8 |
| methoxy | COc1cccc2ccc(C(C)=O)cc12 | COc1cccc2[c]cc(C(C)=O)cc12 + [H] | 473.1 |
| hydroxy | CC(=O)c1ccc2cccc(O)c2c1 | CC(=O)c1c[c]c2cccc(O)c2c1 + [H] | 473.2 |
| methylsulfonyl | CC(=O)c1ccc2cccc(S(C)(=O)=O)c2c1 | CC(=O)c1c[c]c2cccc(S(C)(=O)=O)c2c1 + [H] | 473.3 |
| chloro | CC(=O)c1ccc2cccc(Cl)c2c1 | CC(=O)c1c[c]c2cccc(Cl)c2c1 + [H] | 473.5 |
| acetamido | CC(=O)Nc1cccc2ccc(C(C)=O)cc12 | CC(=O)Nc1cccc2[c]cc(C(C)=O)cc12 + [H] | 473.7 |
| trifluoromethyl | CC(=O)c1ccc2cccc(C(F)(F)F)c2c1 | CC(=O)c1c[c]c2cccc(C(F)(F)F)c2c1 + [H] | 473.7 |
| fluoro | CC(=O)c1ccc2cccc(F)c2c1 | CC(=O)c1c[c]c2cccc(F)c2c1 + [H] | 473.9 |
| nitro | CC(=O)c1ccc2cccc([N+](=O)[O-])c2c1 | CC(=O)c1c[c]c2cccc([N+](=O)[O-])c2c1 + [H] | 474.1 |